**Isomers, computed (isolated molecules, 298.15 K)**

C13H19N (±0.2 kcal/mol)

isomer: enthalpy above the lowest of these (kcal/mol)
CCCN(C)/C=C/c1ccc(C)cc1: 0.0
CCCN(C)/C=C\c1ccc(C)cc1: 3.9

C13H19N5O2SSi (±0.9 kcal/mol)

C[Si](C)(C)OCC/C=C\c1cc[nH]c1C(=O)Nc1nnns1: 0.0
C[Si](C)(C)[C@H]1CCCc2cc(S(=O)(=O)c3nnn[nH]3)cnc21: 40.4

C3H8N2 (±0.15 kcal/mol)

CC/C=N/N: 0.0
CC/C=N\N: 1.3

C10H18N2O2 (±0.2 kcal/mol)

CC(=O)N[C@H]1CNC[C@@H]2OCCC[C@@H]12: 0.0
CC(=O)N[C@H]1CNC[C@H]2OCCC[C@@H]21: 1.8
CC(=O)N[C@H]1CNC[C@H]2OCCC[C@H]21: 2.5
CC(=O)N[C@H]1CNC[C@@H]2OCCC[C@H]12: 4.3

C8H12F3NO2 (±0.2 kcal/mol)

CC(C)(C)/C=N/C(=O)COC(F)(F)F: 0.0
CC(C)(C)/C=N\C(=O)COC(F)(F)F: 2.5

C7H15NS (±0.19 kcal/mol)

CC[C@H]1CCC[C@@H](S)N1: 0.0
CC[C@H]1CCC[C@H](S)N1: 0.4

C3H4BrNO (±0.3 kcal/mol)

NC(=O)/C=C/Br: 0.0
CC(=O)/N=C\Br: 6.9
C=NC(=O)CBr: 15.0
O=CC/N=C\Br: 20.6
O/N=C/C=C\Br: 48.8

C10H13BO4 (±0.2 kcal/mol)

COc1ccc(/C=C(\O)CB(O)O)cc1: 0.0
COc1ccc(/C=C(/O)CB(O)O)cc1: 1.9